## Isomers (computed, isolated molecules, 298.15 K)

### C13H22FN3O2S2 (±1.3 kJ/mol)

| isomer | relative enthalpy (kJ/mol) |
| --- | --- |
| CS[C@@H](F)N(C)c1nscc1[C@@H](O)[C@H]1CCC[C@@H](CO)N1 | 0.0 |
| CS[C@@H](F)N(C)c1nscc1[C@@H](O)[C@@H]1CCC[C@H](CO)N1 | 2.0 |
| CS[C@@H](F)N(C)c1nscc1[C@@H](O)[C@@H]1CCC[C@@H](CO)N1 | 12.9 |
| CS[C@@H](F)N(C)c1nscc1[C@@H](O)[C@H]1CCC[C@H](CO)N1 | 19.6 |

### C11H18O3 (±1 kJ/mol)

| isomer | relative enthalpy (kJ/mol) |
| --- | --- |
| C=CO[C@@H](/C=C/C(C)(C)C)C(=O)OC | 0.0 |
| C=CO[C@@H](/C=C\C(C)(C)C)C(=O)OC | 14.4 |

### C5H8N4O2 (±2 kJ/mol)

| isomer | relative enthalpy (kJ/mol) |
| --- | --- |
| N#C[C@@](N)(CC(N)=O)C(N)=O | 0.0 |
| COc1n[nH]c(NC(C)=O)n1 | 80.6 |
| CC(=O)NNC(=O)NCC#N | 112.7 |
| Cc1nc(N)c(O)nc1NO | 191.6 |
| COc1[nH]nnc1NC(C)=O | 211.8 |
| CCCNC(=O)c1nnon1 | 314.6 |
| COc1[nH]nnc1/C(C)=N/O | 383.6 |
| CCCn1cnnc1[N+](=O)[O-] | 443.8 |

### C15H20N2O2 (±1.2 kJ/mol)

| isomer | relative enthalpy (kJ/mol) |
| --- | --- |
| C[C@@H](c1ccccc1)[C@@H]1[C@H](NC(=O)C2CC2)N[C@@H]1O | 0.0 |
| C[C@@H](c1ccccc1)[C@@H]1[C@@H](NC(=O)C2CC2)N[C@H]1O | 4.5 |
| C[C@@H](c1ccccc1)[C@@H]1[C@@H](NC(=O)C2CC2)N[C@@H]1O | 7.6 |
| C[C@@H](c1ccccc1)[C@@H]1[C@H](NC(=O)C2CC2)N[C@H]1O | 8.3 |